## Vibrations of N#C[C@@H]1CCOC[C@H](CCO)C1, C9H15NO2, calculated (isolated molecules, harmonic)

Harmonic vibrations (cm^-1): 37, 69, 102, 122, 159, 182, 217, 265, 275, 291, 334, 340, 385, 415, 485, 500, 543, 555, 574, 816, 822, 849, 896, 899, 943, 949, 994, 1033, 1044, 1059, 1098, 1103, 1129, 1148, 1169, 1179, 1202, 1234, 1259, 1270, 1294, 1313, 1322, 1328, 1341, 1346, 1369, 1398, 1404, 1409, 1418, 1428, 1458, 1478, 1479, 1491, 1509, 1514, 1534, 2288, 2995, 3012, 3017, 3026, 3033, 3044, 3046, 3052, 3053, 3075, 3081, 3089, 3094, 3100, 3860
Zero-point energy: 148.2 kcal/mol
Entropy at 298.15 K (vibrations below 60 cm^-1 counted as 60): 454.8 J/(mol K)
Rotational constants (GHz): 1.087, 0.668, 0.473